Reaction enthalpies from bond strengths (computed, isolated molecules, 298.15 K, bond dissociation enthalpies in kcal/mol, ±0.5 kcal/mol)

C#CC=CNC(C)C=C + Br → C#CBr + C=CNC(C)C=C; broken C-C in C#CC=CNC(C)C=C 143.2, Br-H in Br 87.2; formed C-Br in C#CBr 95.3, C-H in C=CNC(C)C=C 112.7; ΔH 230.4 - 208.0 = 22.4 kcal/mol

COC(=O)CCCS + F → COC(=O)CCCF + S; broken C-S in COC(=O)CCCS 75.7, F-H in F 136.3; formed C-F in COC(=O)CCCF 114.1, S-H in S 90.9; ΔH 212.0 - 205.0 = 7.0 kcal/mol